Deprotonation enthalpies, computed (isolated molecules, 298.15 K, from a machine-learned potential, ±0.5 kcal/mol):

**CCC1CCNC1**

ion formed,atom,deprotonation enthalpy (kcal/mol)
CCC1CC[N-]C1,N,390.7

**Fc1ccc2cc(S)oc2c1**

ion formed,atom,deprotonation enthalpy (kcal/mol)
Fc1ccc2cc([S-])oc2c1,S,326.2